Calculated reaction enthalpies from bond strengths (gas phase, 298.15 K, bond dissociation enthalpies in kJ/mol, machine-learned potential, ±2 kJ/mol)

CC(C)C(=O)C1CO1 + hydrogen ([H][H]) -> propane (CCC) + formyloxirane (O=CC1CO1); broken C-C in CC(C)C(=O)C1CO1 352.5, H-H in hydrogen ([H][H]) 435.4; formed C-H in propane (CCC) 411.8, C-H in formyloxirane (O=CC1CO1) 381.7; ΔH 787.9 - 793.5 = -5.6 kJ/mol

CCC(=O)C1CO1 + hydrogen peroxide (OO) -> O=C(CO)C1CO1 + methanol (CO); broken C-C in CCC(=O)C1CO1 351.0, O-O in hydrogen peroxide (OO) 209.5; formed C-O in O=C(CO)C1CO1 371.8, C-O in methanol (CO) 384.1; ΔH 560.5 - 755.9 = -195.4 kJ/mol